Calculated bond dissociation enthalpy by substituent (isolated molecules, 298.15 K, ±0.02 eV):

| substituent | molecule | product | bond dissociation enthalpy (eV) |
| --- | --- | --- | --- |
| 4-nitrophenyl | N=C([SiH3])Cc1ccc([N+](=O)[O-])cc1 | N=[C][SiH3] + [CH2]c1ccc([N+](=O)[O-])cc1 | 2.975 |
| dimethylamino | CN(C)CC(=N)[SiH3] | [CH2]N(C)C + N=[C][SiH3] | 3.246 |
| acetamido | CC(=O)NCC(=N)[SiH3] | [CH2]NC(C)=O + N=[C][SiH3] | 3.331 |
| dimethylphosphino | CP(C)CC(=N)[SiH3] | [CH2]P(C)C + N=[C][SiH3] | 3.344 |
| methoxy | COCC(=N)[SiH3] | [CH2]OC + N=[C][SiH3] | 3.387 |
| H | CC(=N)[SiH3] | [CH3] + N=[C][SiH3] | 3.544 |
| methoxymethyl | COCCC(=N)[SiH3] | [CH2]COC + N=[C][SiH3] | 3.616 |

| substituent | molecule | product | bond dissociation enthalpy (eV) |
| --- | --- | --- | --- |
| trimethylsilyl | C[Si](C)(C)c1ccc(C2CC2)cc1 | C[Si](C)(C)c1c[c]c(C2CC2)cc1 + [H] | 4.837 |
| dimethylamino | CN(C)c1ccc(C2CC2)cc1 | CN(C)c1c[c]c(C2CC2)cc1 + [H] | 4.841 |
| ethyl | CCc1ccc(C2CC2)cc1 | CCc1c[c]c(C2CC2)cc1 + [H] | 4.850 |
| dimethylphosphino | CP(C)c1ccc(C2CC2)cc1 | CP(C)c1c[c]c(C2CC2)cc1 + [H] | 4.852 |
| H | c1ccc(C2CC2)cc1 | [c]1ccccc1C1CC1 + [H] | 4.857 |
| bromo | Brc1ccc(C2CC2)cc1 | Brc1c[c]c(C2CC2)cc1 + [H] | 4.864 |
| ethynyl | C#Cc1ccc(C2CC2)cc1 | C#Cc1c[c]c(C2CC2)cc1 + [H] | 4.868 |
| chloro | Clc1ccc(C2CC2)cc1 | Clc1c[c]c(C2CC2)cc1 + [H] | 4.868 |
| fluoro | Fc1ccc(C2CC2)cc1 | Fc1c[c]c(C2CC2)cc1 + [H] | 4.872 |
| carboxymethyl | O=C(O)Cc1ccc(C2CC2)cc1 | O=C(O)Cc1c[c]c(C2CC2)cc1 + [H] | 4.874 |
| formyl | O=Cc1ccc(C2CC2)cc1 | O=Cc1c[c]c(C2CC2)cc1 + [H] | 4.875 |
| amino | Nc1ccc(C2CC2)cc1 | Nc1c[c]c(C2CC2)cc1 + [H] | 4.880 |

| substituent | molecule | product | bond dissociation enthalpy (eV) |
| --- | --- | --- | --- |
| dimethylamino | CC(CF)OC(=O)CN(C)C | C[C](CF)OC(=O)CN(C)C + [H] | 4.284 |
| H | CC(=O)OC(C)CF | C[C](CF)OC(C)=O + [H] | 4.294 |
| methoxy | COCC(=O)OC(C)CF | COCC(=O)O[C](C)CF + [H] | 4.298 |
| acetyl | CC(=O)CC(=O)OC(C)CF | C[C](CF)OC(=O)CC(C)=O + [H] | 4.302 |
| 2-thienyl | CC(CF)OC(=O)Cc1cccs1 | C[C](CF)OC(=O)Cc1cccs1 + [H] | 4.316 |
| carboxymethyl | CC(CF)OC(=O)CCC(=O)O | C[C](CF)OC(=O)CCC(=O)O + [H] | 4.316 |
| 2-oxopropyl | CC(=O)CCC(=O)OC(C)CF | C[C](CF)OC(=O)CCC(C)=O + [H] | 4.324 |
| carboxy | CC(CF)OC(=O)CC(=O)O | C[C](CF)OC(=O)CC(=O)O + [H] | 4.333 |